Bond lengths and angles (calculated, isolated molecules, atoms numbered as in the SMILES, hydrogens last)

C[Si](C)(C)/C=N\C[N+](=O)[O-]

{"bond": "C1-Si2", "length_angstrom": 1.867}
{"bond": "Si2-C3", "length_angstrom": 1.862}
{"bond": "Si2-C4", "length_angstrom": 1.868}
{"bond": "Si2-C5", "length_angstrom": 1.907}
{"bond": "C5=N6", "length_angstrom": 1.281}
{"bond": "N6-C7", "length_angstrom": 1.440}
{"bond": "C7-N8", "length_angstrom": 1.511}
{"bond": "N8=O9", "length_angstrom": 1.218}
{"bond": "N8-O10", "length_angstrom": 1.220}

{"angle": "C1-Si2-C3", "value_degrees": 110.9}
{"angle": "C1-Si2-C4", "value_degrees": 109.0}
{"angle": "C1-Si2-C5", "value_degrees": 116.7}
{"angle": "C3-Si2-C4", "value_degrees": 110.2}
{"angle": "C3-Si2-C5", "value_degrees": 105.8}
{"angle": "C4-Si2-C5", "value_degrees": 103.8}
{"angle": "Si2-C5-N6", "value_degrees": 136.4}
{"angle": "C5-N6-C7", "value_degrees": 117.9}
{"angle": "N6-C7-N8", "value_degrees": 110.4}
{"angle": "C7-N8-O9", "value_degrees": 117.1}
{"angle": "C7-N8-O10", "value_degrees": 117.2}
{"angle": "O9-N8-O10", "value_degrees": 125.6}

C[Si](C)(C)/C=N/Cc1ccc(F)cc1

{"bond": "C1-Si2", "length_angstrom": 1.868}
{"bond": "Si2-C3", "length_angstrom": 1.868}
{"bond": "Si2-C4", "length_angstrom": 1.858}
{"bond": "Si2-C5", "length_angstrom": 1.885}
{"bond": "C5=N6", "length_angstrom": 1.277}
{"bond": "N6-C7", "length_angstrom": 1.459}
{"bond": "C7-C8", "length_angstrom": 1.507}
{"bond": "C8:C9", "length_angstrom": 1.391}
{"bond": "C9:C10", "length_angstrom": 1.393}
{"bond": "C10:C11", "length_angstrom": 1.380}
{"bond": "C11-F12", "length_angstrom": 1.345}
{"bond": "C11:C13", "length_angstrom": 1.385}
{"bond": "C13:C14", "length_angstrom": 1.388}
{"bond": "C14:C8", "length_angstrom": 1.396}

{"angle": "C1-Si2-C3", "value_degrees": 109.7}
{"angle": "C1-Si2-C4", "value_degrees": 111.3}
{"angle": "C1-Si2-C5", "value_degrees": 107.6}
{"angle": "C3-Si2-C4", "value_degrees": 111.4}
{"angle": "C3-Si2-C5", "value_degrees": 108.1}
{"angle": "C4-Si2-C5", "value_degrees": 108.5}
{"angle": "Si2-C5-N6", "value_degrees": 120.4}
{"angle": "C5-N6-C7", "value_degrees": 117.5}
{"angle": "N6-C7-C8", "value_degrees": 110.4}
{"angle": "C7-C8-C9", "value_degrees": 120.7}
{"angle": "C7-C8-C14", "value_degrees": 120.4}
{"angle": "C9-C8-C14", "value_degrees": 118.9}
{"angle": "C8-C9-C10", "value_degrees": 121.1}
{"angle": "C9-C10-C11", "value_degrees": 118.3}

C[Si](C)(C)/C=N\Cc1ccc(F)cc1

{"bond": "C1-Si2", "length_angstrom": 1.869}
{"bond": "Si2-C3", "length_angstrom": 1.866}
{"bond": "Si2-C4", "length_angstrom": 1.868}
{"bond": "Si2-C5", "length_angstrom": 1.906}
{"bond": "C5=N6", "length_angstrom": 1.279}
{"bond": "N6-C7", "length_angstrom": 1.455}
{"bond": "C7-C8", "length_angstrom": 1.509}
{"bond": "C8:C9", "length_angstrom": 1.395}
{"bond": "C9:C10", "length_angstrom": 1.389}
{"bond": "C10:C11", "length_angstrom": 1.384}
{"bond": "C11-F12", "length_angstrom": 1.344}
{"bond": "C11:C13", "length_angstrom": 1.381}
{"bond": "C13:C14", "length_angstrom": 1.392}
{"bond": "C14:C8", "length_angstrom": 1.392}

{"angle": "C1-Si2-C3", "value_degrees": 109.3}
{"angle": "C1-Si2-C4", "value_degrees": 111.3}
{"angle": "C1-Si2-C5", "value_degrees": 111.2}
{"angle": "C3-Si2-C4", "value_degrees": 109.4}
{"angle": "C3-Si2-C5", "value_degrees": 104.7}
{"angle": "C4-Si2-C5", "value_degrees": 110.7}
{"angle": "Si2-C5-N6", "value_degrees": 131.6}
{"angle": "C5-N6-C7", "value_degrees": 118.6}
{"angle": "N6-C7-C8", "value_degrees": 110.9}
{"angle": "C7-C8-C9", "value_degrees": 120.9}
{"angle": "C7-C8-C14", "value_degrees": 120.2}
{"angle": "C9-C8-C14", "value_degrees": 118.9}
{"angle": "C8-C9-C10", "value_degrees": 120.7}
{"angle": "C9-C10-C11", "value_degrees": 118.7}